Conformers (computed, gas phase, atoms numbered as in the SMILES, hydrogens last, machine-learned potential, ±0.4 kJ/mol)

COc1ncnnc1/N=C\[C@H]1CC[C@H]1C#Cc1cc[nH]c1:

conformer: shape, energy above the lowest (kJ/mol)
1: C1-O2-C3-N4 -1°; N7-C8-N9-C10 -48°; N9-C10-C11-C12 -144°, 0.0
2: C1-O2-C3-N4 -2°; N7-C8-N9-C10 67°; N9-C10-C11-C12 25°, 10.7
3: C1-O2-C3-N4 -2°; N7-C8-N9-C10 71°; N9-C10-C11-C12 15°, 10.8
4: C1-O2-C3-N4 -1°; N7-C8-N9-C10 -57°; N9-C10-C11-C12 106°, 14.3
5: C1-O2-C3-N4 -1°; N7-C8-N9-C10 -54°; N9-C10-C11-C12 103°, 14.5

COc1ncnnc1/N=C\[C@H]1CC[C@@H]1C#Cc1cc[nH]c1:

1: C1-O2-C3-N4 2°; N7-C8-N9-C10 -73°; N9-C10-C11-C12 -172°, 0.0
2: C1-O2-C3-N4 -3°; N7-C8-N9-C10 100°; N9-C10-C11-C12 -140°, 3.7
3: C1-O2-C3-N4 -1°; N7-C8-N9-C10 109°; N9-C10-C11-C12 -154°, 5.5
4: C1-O2-C3-N4 2°; N7-C8-N9-C10 57°; N9-C10-C11-C12 36°, 8.0
5: C1-O2-C3-N4 2°; N7-C8-N9-C10 58°; N9-C10-C11-C12 34°, 8.3

CC(=O)c1cc(C(C)(C)C)n[nH]1:

1: C1-C2-C4-C5 0°; C5-C6-C7-C8 -120°, 0.0
2: C1-C2-C4-C5 0°; C5-C6-C7-C8 -180°, 1.0
3: C1-C2-C4-C5 -180°; C5-C6-C7-C8 0°, 13.8